## Computed proton affinities (isolated molecules, 298.15 K, ±0.4 kcal/mol)

### BrC1CCN(Br)C1

ion formed: atom; proton affinity (kcal/mol)
- BrC1CC[NH+](Br)C1: N; 213.1

### BrC1CCNC1

- BrC1CC[NH2+]C1: N; 222.6

### BrN1CCCC1

- Br[NH+]1CCCC1: N; 215.1